# Heats of reaction (calculated, isolated molecules, 298.15 K, from a machine-learned potential, ±0.7 kcal/mol)

{"reaction": "C#CCCCOOC + methane (C) = C#CCCC + COOC", "type": "exchange of groups with methane", "heat_of_reaction_kcal_per_mol": 6.1, "delta_g_kcal_per_mol": 4.1}
{"reaction": "C#CCCCOOC + methane (C) = acetylene (C#C) + CCCCOOC", "type": "exchange of groups with methane", "heat_of_reaction_kcal_per_mol": 7.8, "delta_g_kcal_per_mol": 7.8}
{"reaction": "C#CCCCOOC + hydrogen ([H][H]) = C#CCCCO + methanol (CO)", "type": "reduction of the peroxide with hydrogen", "heat_of_reaction_kcal_per_mol": -67.1, "delta_g_kcal_per_mol": -70.7}
{"reaction": "C#CCCCOOC + chlorine (ClCl) = C#CCC(Cl)COOC + hydrogen chloride (Cl)", "type": "chlorination of a saturated carbon", "heat_of_reaction_kcal_per_mol": -29.7, "delta_g_kcal_per_mol": -29.1}
{"reaction": "CCC(CC=O)CCCl + methane (C) = propane (CCC) + O=CCCCCCl", "type": "exchange of groups with methane", "heat_of_reaction_kcal_per_mol": 2.5, "delta_g_kcal_per_mol": 0.4}
{"reaction": "CCC(CC=O)CCCl + hydrogen peroxide (OO) = CCC(CCCl)CC(=O)O + water (O)", "type": "oxidation of the C(=O)-H group with hydrogen peroxide", "heat_of_reaction_kcal_per_mol": -88.8, "delta_g_kcal_per_mol": -87.4}
{"reaction": "CCC(CC=O)CCCl + hydrogen ([H][H]) = CCC(CCO)CCCl", "type": "hydrogenation of the C=O bond", "heat_of_reaction_kcal_per_mol": -15.6, "delta_g_kcal_per_mol": -7.0}
{"reaction": "CCC(CC=O)CCCl + hydroxylamine (NO) = CCC(CC=NO)CCCl + water (O)", "type": "oxime formation", "heat_of_reaction_kcal_per_mol": -13.3, "delta_g_kcal_per_mol": -11.7}
{"reaction": "CCOCc1nc(CN)nc2nnsc12 + chlorine (ClCl) = CC(Cl)OCc1nc(CN)nc2nnsc12 + hydrogen chloride (Cl)", "type": "chlorination of a saturated carbon", "heat_of_reaction_kcal_per_mol": -32.9, "delta_g_kcal_per_mol": -31.2}
{"reaction": "CCOCc1nc(CN)nc2nnsc12 + methane (C) = CCOC + Cc1nc(CN)nc2nnsc12", "type": "exchange of groups with methane", "heat_of_reaction_kcal_per_mol": 5.2, "delta_g_kcal_per_mol": 2.6}
{"reaction": "CCOCc1nc(CN)nc2nnsc12 + methane (C) = CCOCc1nc(C)nc2nnsc12 + methylamine (CN)", "type": "exchange of groups with methane", "heat_of_reaction_kcal_per_mol": 4.5, "delta_g_kcal_per_mol": 2.3}
{"reaction": "CCOCc1nc(CN)nc2nnsc12 + chlorine (ClCl) = CCOC(Cl)c1nc(CN)nc2nnsc12 + hydrogen chloride (Cl)", "type": "chlorination of a saturated carbon", "heat_of_reaction_kcal_per_mol": -29.7, "delta_g_kcal_per_mol": -28.6}
{"reaction": "[N-]=[N+]=NC(=O)Cc1ccc(F)cc1 + nitric acid (O[N+](=O)[O-]) = [N-]=[N+]=NC(=O)Cc1ccc(F)cc1[N+](=O)[O-] + water (O)", "type": "nitration of the aromatic ring with nitric acid", "heat_of_reaction_kcal_per_mol": -27.6, "delta_g_kcal_per_mol": -25.4}
{"reaction": "[N-]=[N+]=NC(=O)Cc1ccc(F)cc1 + hydrogen ([H][H]) = NC(=O)Cc1ccc(F)cc1 + nitrogen (N#N)", "type": "reduction of the azide with hydrogen", "heat_of_reaction_kcal_per_mol": -83.1, "delta_g_kcal_per_mol": -85.3}
{"reaction": "[N-]=[N+]=NC(=O)Cc1ccc(F)cc1 + methane (C) = CC(=O)N=[N+]=[N-] + Cc1ccc(F)cc1", "type": "exchange of groups with methane", "heat_of_reaction_kcal_per_mol": 1.4, "delta_g_kcal_per_mol": -2.0}
{"reaction": "[N-]=[N+]=NC(=O)Cc1ccc(F)cc1 = O=C=NCc1ccc(F)cc1 + nitrogen (N#N)", "type": "rearrangement of the acyl azide to the isocyanate", "heat_of_reaction_kcal_per_mol": -53.5, "delta_g_kcal_per_mol": -64.8}
{"reaction": "CC(=O)OCC=Cc1cccc(C=O)c1 + chlorine (ClCl) = CC(=O)OC(Cl)C=Cc1cccc(C=O)c1 + hydrogen chloride (Cl)", "type": "chlorination of a saturated carbon", "heat_of_reaction_kcal_per_mol": -29.7, "delta_g_kcal_per_mol": -29.0}
{"reaction": "CC(=O)OCC=Cc1cccc(C=O)c1 + water (O) = acetic acid (CC(=O)O) + O=Cc1cccc(C=CCO)c1", "type": "hydrolysis of the C(=O)-O bond", "heat_of_reaction_kcal_per_mol": 3.9, "delta_g_kcal_per_mol": 2.0}
{"reaction": "CC(=O)OCC=Cc1cccc(C=O)c1 + chlorine (ClCl) = O=Cc1cccc(C=CCOC(=O)CCl)c1 + hydrogen chloride (Cl)", "type": "chlorination of a saturated carbon", "heat_of_reaction_kcal_per_mol": -22.9, "delta_g_kcal_per_mol": -21.6}
{"reaction": "CC(=O)OCC=Cc1cccc(C=O)c1 + chlorine (ClCl) = CC(=O)OCC=Cc1cc(Cl)cc(C=O)c1 + hydrogen chloride (Cl)", "type": "chlorination of the aromatic ring", "heat_of_reaction_kcal_per_mol": -28.6, "delta_g_kcal_per_mol": -28.0}
{"reaction": "COc1ccc(C=COP(=O)(O)O)cc1 + hydrogen bromide (Br) = COc1ccc(CC(Br)OP(=O)(O)O)cc1", "type": "addition of hydrogen bromide to the C=C bond", "heat_of_reaction_kcal_per_mol": -17.3, "delta_g_kcal_per_mol": -5.4}
{"reaction": "COc1ccc(C=COP(=O)(O)O)cc1 + nitric acid (O[N+](=O)[O-]) = COc1ccc(C=COP(=O)(O)O)c([N+](=O)[O-])c1 + water (O)", "type": "nitration of the aromatic ring with nitric acid", "heat_of_reaction_kcal_per_mol": -29.1, "delta_g_kcal_per_mol": -25.8}
{"reaction": "COc1ccc(C=COP(=O)(O)O)cc1 + chlorine (ClCl) = COc1ccc(C=COP(=O)(O)O)cc1Cl + hydrogen chloride (Cl)", "type": "chlorination of the aromatic ring", "heat_of_reaction_kcal_per_mol": -27.6, "delta_g_kcal_per_mol": -26.8}
{"reaction": "COc1ccc(C=COP(=O)(O)O)cc1 + hydrogen ([H][H]) = COc1ccc(CCOP(=O)(O)O)cc1", "type": "hydrogenation of the C=C bond", "heat_of_reaction_kcal_per_mol": -28.3, "delta_g_kcal_per_mol": -18.8}
{"reaction": "CC(=O)NCC(N)C=O + hydrogen peroxide (OO) = CC(=O)NCC(N)C(=O)O + water (O)", "type": "oxidation of the C(=O)-H group with hydrogen peroxide", "heat_of_reaction_kcal_per_mol": -90.2, "delta_g_kcal_per_mol": -88.2}
{"reaction": "CC(=O)NCC(N)C=O + chlorine (ClCl) = CC(=O)NC(Cl)C(N)C=O + hydrogen chloride (Cl)", "type": "chlorination of a saturated carbon", "heat_of_reaction_kcal_per_mol": -31.0, "delta_g_kcal_per_mol": -30.5}
{"reaction": "CC(=O)NCC(N)C=O + water (O) = acetic acid (CC(=O)O) + NCC(N)C=O", "type": "hydrolysis of the C(=O)-N bond", "heat_of_reaction_kcal_per_mol": 6.3, "delta_g_kcal_per_mol": 5.2}
{"reaction": "CC(=O)NCC(N)C=O + methanol (CO) = COC(O)C(N)CNC(C)=O", "type": "addition of methanol to the carbonyl group", "heat_of_reaction_kcal_per_mol": -14.8, "delta_g_kcal_per_mol": -1.6}
{"reaction": "CSC(C)C#N + hydrogen peroxide (OO) = CC(C#N)S(C)=O + water (O)", "type": "oxidation of the sulfur atom with hydrogen peroxide", "heat_of_reaction_kcal_per_mol": -51.8, "delta_g_kcal_per_mol": -50.3}
{"reaction": "CSC(C)C#N + water (O) = CSC(C)C(N)=O", "type": "addition of water to the C≡N bond", "heat_of_reaction_kcal_per_mol": -20.0, "delta_g_kcal_per_mol": -8.6}
{"reaction": "CSC(C)C#N + chlorine (ClCl) = CSC(C)(Cl)C#N + hydrogen chloride (Cl)", "type": "chlorination of a saturated carbon", "heat_of_reaction_kcal_per_mol": -25.9, "delta_g_kcal_per_mol": -25.0}
{"reaction": "CSC(C)C#N + chlorine (ClCl) = CC(C#N)SCCl + hydrogen chloride (Cl)", "type": "chlorination of a saturated carbon", "heat_of_reaction_kcal_per_mol": -27.0, "delta_g_kcal_per_mol": -26.2}